# Calculated reaction thermochemistry (isolated molecules, 298.15 K, ±0.6 kcal/mol)

reaction	type	reaction enthalpy (kcal/mol)
O=[N+]([O-])COCOCS + 3 [H][H] (hydrogen) → NCOCOCS + 2 O (water)	reduction of the nitro group with hydrogen	-106.5
CC(=O)CNC(=O)C(N)C1CCC1 + ClCl (chlorine) → CC(=O)CNC(=O)C(N)C1CCC1Cl + Cl (hydrogen chloride)	chlorination of a saturated carbon	-32.0
CC(C)(C)[SiH2]OCO + ClCl (chlorine) → CC(C)(CCl)[SiH2]OCO + Cl (hydrogen chloride)	chlorination of a saturated carbon	-29.1
C#CC1CC(CO)C(=O)O1 + C (methane) → C#CC1CC(C)C(=O)O1 + CO (methanol)	exchange of groups with methane	7.0
C=C(O)COC=CB(O)O + C (methane) → C=C(C)O + COC=CB(O)O	exchange of groups with methane	2.9
CC(=O)OCOC(=O)CBr + ClCl (chlorine) → CC(=O)OC(Cl)OC(=O)CBr + Cl (hydrogen chloride)	chlorination of a saturated carbon	-27.1
CC(=O)Oc1cccnc1N + O[N+](=O)[O-] (nitric acid) → CC(=O)Oc1cc([N+](=O)[O-])cnc1N + O (water)	nitration of the aromatic ring with nitric acid	-29.6
C=Cc1ccc(C(N)=O)[nH]1 + O (water) → NC(=O)c1ccc(CCO)[nH]1	addition of water to the C=C bond	-7.1